**Acidities (calculated, isolated molecules, 298.15 K, from a machine-learned potential, ±0.7 kcal/mol)**

**CN(B(O)O)C1CCC1**

| ion formed | atom | deprotonation enthalpy (kcal/mol) |
| --- | --- | --- |
| CN(B([O-])O)C1CCC1 | O | 359.1 |

**CN(C(=CCl)c1nnon1)S(=O)(=O)C1(O)CCCC1OC(F)(F)F**

| ion formed | atom | deprotonation enthalpy (kcal/mol) |
| --- | --- | --- |
| CN(C(=CCl)c1nnon1)S(=O)(=O)C1([O-])CCCC1OC(F)(F)F | O | 333.2 |

**CN(C(=NO)n1ccnn1)C12CNCCC1CCCS2**

| ion formed | atom | deprotonation enthalpy (kcal/mol) |
| --- | --- | --- |
| CN(C(=N[O-])n1ccnn1)C12CNCCC1CCCS2 | O | 337.1 |

**CN(C(=O)C1CCCCN1)c1ncncn1**

| ion formed | atom | deprotonation enthalpy (kcal/mol) |
| --- | --- | --- |
| CN(C(=O)[C-]1CCCCN1)c1ncncn1 | C | 356.5 |

**CN(C(=O)N(CCO)c1ccccn1)c1[nH]nnc1F**

| ion formed | atom | deprotonation enthalpy (kcal/mol) |
| --- | --- | --- |
| CN(C(=O)N(CCO)c1ccccn1)c1[n-]nnc1F | N | 326.8 |

**CN(C(=O)O)c1sc(N=Cc2ncns2)nc1C(=O)CCl**

| ion formed | atom | deprotonation enthalpy (kcal/mol) |
| --- | --- | --- |
| CN(C(=O)[O-])c1sc(N=Cc2ncns2)nc1C(=O)CCl | O | 313.9 |
| CN(C(=O)O)c1sc(N=Cc2ncns2)nc1C(=O)[CH-]Cl | C | 339.7 |

**CN(C(=O)c1nnon1)C(C)(C)CSCC(C)(C)N**

| ion formed | atom | deprotonation enthalpy (kcal/mol) |
| --- | --- | --- |
| CN(C(=O)c1nnon1)C(C)(C)CSCC(C)(C)[NH-] | N | 385.0 |

**CN(C(NCc1conn1)P(C)C)C1(CF)CCCCC1**

| ion formed | atom | deprotonation enthalpy (kcal/mol) |
| --- | --- | --- |
| CN(C([N-]Cc1conn1)P(C)C)C1(CF)CCCCC1 | N | 363.4 |

**CN(C(S)=Cn1cccn1)c1ccc(C(F)F)cc1**

| ion formed | atom | deprotonation enthalpy (kcal/mol) |
| --- | --- | --- |
| CN(C([S-])=Cn1cccn1)c1ccc(C(F)F)cc1 | S | 322.2 |